Enthalpies of isomers (computed, gas phase, 298.15 K, ±0.03 eV)

C14H13BrN4OS2

{"isomer": "N#Cc1ccc([C@@](Br)(OCN)c2ncns2)c2c1CSCC2", "delta_h_relative_to_the_lowest_isomer_listed_ev": 0.000}
{"isomer": "N[C@@](Br)(Oc1nnsn1)SCCc1ccc2ccccc2c1", "delta_h_relative_to_the_lowest_isomer_listed_ev": 0.372}

C10H15NO

{"isomer": "C=C(C)[C@@H]1NC(=O)[C@H]1C1CCC1", "delta_h_relative_to_the_lowest_isomer_listed_ev": 0.000}
{"isomer": "C=CC[C@@H]1NC(=O)[C@H]1C1CCC1", "delta_h_relative_to_the_lowest_isomer_listed_ev": 0.119}
{"isomer": "CC#C[C@@H]1C(=O)N[C@H]1C(C)(C)C", "delta_h_relative_to_the_lowest_isomer_listed_ev": 0.144}
{"isomer": "CC#C[C@@H]1NC(=O)[C@H]1C(C)(C)C", "delta_h_relative_to_the_lowest_isomer_listed_ev": 0.152}
{"isomer": "O=C1N[C@@H](C2CC2)[C@@H]1C1CCC1", "delta_h_relative_to_the_lowest_isomer_listed_ev": 0.381}
{"isomer": "C#C[C@@H]1C[C@@H](N(C)C)CCC1=O", "delta_h_relative_to_the_lowest_isomer_listed_ev": 0.783}